Distorted molecules: calculated positions (Å) and forces (eV/Å, ±0.009); atoms in the order of the SMILES, hydrogens last

CN1C=CNC=C1

Energy above the relaxed shape: 3.58 eV

15
positions, forces
C 2.08 0.15 -0.07 0.34 -6.19 -2.04
N 0.80 0.37 0.25 -4.31 2.35 -1.34
C -0.06 0.89 -0.93 5.10 -2.34 5.30
C -1.30 0.85 -0.78 -12.64 -2.61 -1.73
N -2.14 0.03 0.23 10.21 4.41 2.29
C -1.21 -0.76 1.04 1.44 -0.89 -0.75
C 0.22 -0.67 0.92 -6.95 0.66 -0.11
H 2.43 0.89 -0.56 2.90 5.66 -3.04
H 2.67 -0.11 0.72 1.50 -0.47 2.21
H 2.19 -0.70 -0.86 0.03 0.54 1.02
H 0.36 1.45 -1.63 2.01 1.84 -2.56
H -2.15 1.10 -1.64 2.91 0.04 2.08
H -2.88 -0.49 0.13 -5.40 -2.84 -2.34
H -1.74 -1.64 1.53 1.27 1.32 -0.42
H 0.80 -1.21 1.57 1.59 -1.49 1.42

C#Cc1cccc(P(C)(C)=O)c1

Energy above the relaxed shape: 2.60 eV

23
positions, forces
C 0.56 -3.02 3.02 -0.66 -5.64 9.74
C 0.64 -2.49 2.02 0.65 5.52 -10.03
C 0.73 -1.80 0.70 -0.13 -2.01 3.69
C 1.44 -2.37 -0.29 0.22 1.74 -2.70
C 1.53 -1.62 -1.50 2.45 -4.74 -0.23
C 0.94 -0.46 -1.69 -3.33 3.48 0.47
C 0.07 0.15 -0.69 3.53 -4.93 0.73
P -0.65 1.67 -1.02 -2.83 -1.40 12.40
C -2.36 1.45 -0.51 1.84 -2.89 -2.03
C -0.06 2.75 0.40 2.43 0.63 -0.26
O -0.40 2.19 -2.23 2.04 4.23 -10.73
C 0.10 -0.61 0.53 -3.04 5.35 1.04
H 0.51 -3.63 3.94 0.03 1.01 -1.22
H 1.91 -3.29 -0.17 0.66 -1.25 0.08
H 2.10 -2.14 -2.34 -0.72 1.02 1.06
H 0.93 0.05 -2.63 0.44 0.16 -0.69
H -2.71 0.68 -1.22 -0.30 0.14 0.35
H -2.91 2.29 -0.65 -1.75 2.86 -0.30
H -2.42 1.07 0.46 -0.11 -0.45 1.34
H -0.18 2.34 1.44 -0.27 0.36 -1.14
H 1.11 2.91 0.29 -2.35 -0.40 0.07
H -0.50 3.78 0.29 0.19 -1.07 0.26
H -0.41 -0.05 1.45 1.01 -1.72 -1.92

C=CO[C@@H](C)/C=C/F

Energy above the relaxed shape: 7.51 eV

17
positions, forces
C -0.64 -2.15 -0.24 1.32 -8.84 0.66
C 0.41 -1.95 0.36 6.77 5.25 5.84
O 0.78 -0.60 0.98 2.25 -7.03 -0.36
C 0.06 0.43 0.63 6.39 -2.73 -7.25
C 0.39 1.42 1.36 7.82 7.75 12.27
C 0.29 0.85 -0.76 -12.40 -1.72 -0.14
C -0.86 0.93 -1.55 7.67 1.49 -2.39
F -0.60 1.29 -2.99 -0.50 -0.39 2.88
H -0.79 -3.24 -0.41 0.28 0.33 -0.01
H -1.30 -1.74 -0.70 -7.10 5.94 -4.42
H 1.22 -2.56 0.76 -0.77 -0.37 -0.45
H -0.81 0.27 0.56 -12.18 -2.59 0.45
H 0.27 1.18 2.60 0.43 0.40 -3.20
H 0.01 2.33 1.31 -2.73 3.56 -0.91
H 1.59 1.84 1.27 -2.83 -1.91 0.17
H 1.10 1.01 -1.15 8.98 2.07 -4.00
H -1.76 0.49 -1.61 -3.40 -1.19 0.85

OB(O)[C@@H](O)/C=C/OC(F)(F)F

Energy above the relaxed shape: 0.22 eV

18
positions, forces
O 0.32 0.24 -3.13 -0.31 1.26 2.47
B -0.62 0.71 -2.19 1.91 -0.52 -0.89
O -1.92 0.60 -2.45 -1.78 0.25 0.70
C -0.11 1.34 -0.83 0.69 -1.05 -0.21
O -1.24 1.67 -0.06 -0.71 0.05 0.03
C 0.78 0.34 -0.12 -0.24 -0.04 0.92
C 0.45 -0.26 1.04 0.52 1.05 -2.00
O 1.38 -1.05 1.64 -0.24 -1.15 0.49
C 0.84 -1.95 2.52 1.43 1.31 1.04
F -0.03 -2.76 2.02 -0.65 -0.44 -0.60
F 1.85 -2.64 3.03 0.01 -0.21 -0.12
F 0.27 -1.29 3.55 -0.21 -0.21 -0.19
H -0.12 -0.07 -3.89 -0.71 -0.62 -1.37
H -2.46 0.92 -1.69 0.70 -0.31 -0.92
H 0.47 2.23 -1.05 0.30 0.28 -0.07
H -0.94 2.20 0.67 -0.02 0.22 0.40
H 1.76 0.12 -0.54 -0.14 0.05 -0.05
H -0.49 -0.13 1.53 -0.55 0.09 0.37

NC(=O)CSCO

Energy above the relaxed shape: 0.56 eV

14
positions, forces
N -2.19 0.96 -0.46 -0.16 -0.11 -0.24
C -1.22 0.08 -0.11 -0.08 1.07 0.78
O -1.14 -1.03 -0.61 0.35 0.30 0.38
C -0.29 0.67 1.00 2.86 -8.26 -3.74
S 1.37 0.97 0.22 -0.27 0.53 0.20
C 2.02 -0.71 -0.07 -0.29 -0.11 0.17
O 1.57 -1.35 -1.21 0.02 0.00 -0.01
H -2.78 0.72 -1.24 -0.05 0.04 -0.03
H -2.17 1.91 -0.15 0.00 0.00 -0.01
H -0.60 1.46 1.44 -2.04 5.11 2.83
H -0.12 -0.23 1.68 -0.31 1.37 -0.34
H 3.09 -0.58 -0.16 -0.04 0.08 0.00
H 1.80 -1.29 0.84 0.02 -0.02 0.00
H 0.61 -1.47 -1.12 0.00 0.00 0.00

C=CO[C@@H](/C=C/c1ccc(C)cc1)SC

Energy above the relaxed shape: 2.75 eV

31
positions, forces
C -1.36 0.10 5.21 0.78 -0.49 -3.47
C -0.26 0.09 4.41 -1.27 -0.04 1.07
O -0.15 -0.13 3.09 0.56 0.31 -0.49
C -1.28 -0.21 2.33 -2.71 -0.46 -0.89
C -1.06 0.01 0.81 -4.25 -1.17 6.50
C 0.06 0.30 0.40 10.29 1.50 -2.33
C 0.48 0.53 -0.99 -5.17 -1.69 -1.63
C -0.48 0.23 -2.05 5.91 2.74 -2.31
C -0.12 0.51 -3.45 3.52 0.28 6.65
C 1.21 0.98 -3.72 -1.64 0.66 0.43
C 1.46 1.31 -5.21 5.12 -2.99 3.87
C 2.10 1.31 -2.61 -3.41 -1.98 -3.73
C 1.67 0.99 -1.36 4.45 1.87 2.11
S -2.14 -1.88 2.52 1.56 0.09 -0.66
C -0.74 -2.90 1.76 -3.86 0.42 -1.00
H -2.34 -0.10 4.81 -0.07 -0.02 0.12
H -1.23 0.20 6.21 0.27 0.45 2.26
H 0.71 0.27 4.79 0.62 0.05 0.50
H -2.08 0.50 2.71 0.84 -0.47 -0.42
H -1.91 0.02 0.27 -2.38 -0.17 -1.57
H 1.04 0.32 1.05 -2.33 0.01 -0.63
H -1.38 -0.14 -1.83 -3.57 -1.43 0.82
H -0.82 0.34 -4.13 -2.52 -0.67 -3.16
H 1.21 0.50 -5.81 -0.46 -1.00 -0.91
H 1.02 2.16 -5.45 -1.96 3.85 -1.31
H 2.60 1.42 -5.20 -1.53 0.15 -0.82
H 3.06 1.60 -2.88 1.66 0.73 0.03
H 2.46 1.23 -0.57 -1.20 -0.44 -0.57
H -0.70 -2.72 0.69 0.22 0.14 0.11
H 0.12 -2.75 2.27 2.62 0.69 1.38
H -1.09 -3.89 1.93 -0.10 -0.92 0.05